Conformers (calculated, gas phase, atoms numbered as in the SMILES, hydrogens last, ±0.4 kJ/mol)

CO[C@@]12C[C@@H](NCNO)N[C@@H](S)[C@@](O)(C(C)(C)C)[C@]1(C#N)[C@H](O)C2

conformer: shape | relative energy (kJ/mol)
1: C1-O2-C3-C4 -49°; C4-C5-N6-C7 -67°; C5-N6-C7-N8 -168°; N6-C7-N8-O9 58°; C7-N8-O9-H35 124°; hydrogen bond O14-H···N10 1.96 Å; hydrogen bond O23-H···O14 1.94 Å | 0.00
2: C1-O2-C3-C4 152°; C4-C5-N6-C7 -61°; C5-N6-C7-N8 -49°; N6-C7-N8-O9 -73°; C7-N8-O9-H35 131°; hydrogen bond O14-H···N10 1.95 Å; hydrogen bond O23-H···O14 1.88 Å | 5.93
3: C1-O2-C3-C4 151°; C4-C5-N6-C7 -172°; C5-N6-C7-N8 166°; N6-C7-N8-O9 -78°; C7-N8-O9-H35 103°; hydrogen bond O14-H···N10 1.93 Å; hydrogen bond O23-H···O14 1.89 Å | 9.29
4: C1-O2-C3-C4 -48°; C4-C5-N6-C7 -71°; C5-N6-C7-N8 -49°; N6-C7-N8-O9 -71°; C7-N8-O9-H35 122°; hydrogen bond O14-H···O23 1.86 Å | 10.58
5: C1-O2-C3-C4 55°; C4-C5-N6-C7 57°; C5-N6-C7-N8 96°; N6-C7-N8-O9 62°; C7-N8-O9-H35 126°; hydrogen bond O14-H···O23 1.89 Å | 13.52

CO[C@@]12C[C@@H]1[C@@](C)(C(C)(C)C)C[C@@H](N)[C@H]2[C@H](C)N

1: C1-O2-C3-C4 71°; C5-C6-C8-C9 172°; C12-C13-N14-H40 -179°; C13-C15-C16-C17 60°; C15-C16-N18-H47 82°; hydrogen bond N18-H···N14 2.29 Å | 0.00
2: C1-O2-C3-C4 65°; C5-C6-C8-C9 173°; C12-C13-N14-H40 -69°; C13-C15-C16-C17 -140°; C15-C16-N18-H47 -58°; hydrogen bond N18-H···O2 2.18 Å | 5.26
3: C1-O2-C3-C4 71°; C5-C6-C8-C9 171°; C12-C13-N14-H40 -171°; C13-C15-C16-C17 57°; C15-C16-N18-H47 63°; hydrogen bond N18-H···N14 2.26 Å | 7.79
4: C1-O2-C3-C4 73°; C5-C6-C8-C9 171°; C12-C13-N14-H40 -74°; C13-C15-C16-C17 48°; C15-C16-N18-H47 174°; hydrogen bond N18-H···N14 2.23 Å | 8.52
5: C1-O2-C3-C4 54°; C5-C6-C8-C9 58°; C12-C13-N14-H40 77°; C13-C15-C16-C17 -43°; C15-C16-N18-H47 -180°; hydrogen bond N14-H···O2 2.19 Å | 15.30

CO[C@@]12C[C@@H]1[C@@](C)(C(C)(C)C)C[C@H](N)[C@H]2[C@H](C)N

1: C1-O2-C3-C4 -125°; C5-C6-C8-C9 -172°; C12-C13-N14-H40 51°; C13-C15-C16-C17 -178°; C15-C16-N18-H47 -166° | 0.00
2: C1-O2-C3-C4 69°; C5-C6-C8-C9 -69°; C12-C13-N14-H40 56°; C13-C15-C16-C17 62°; C15-C16-N18-H47 -52° | 2.29
3: C1-O2-C3-C4 58°; C5-C6-C8-C9 164°; C12-C13-N14-H40 -172°; C13-C15-C16-C17 55°; C15-C16-N18-H47 -67°; hydrogen bond N14-H···N18 2.17 Å | 2.81
4: C1-O2-C3-C4 -131°; C5-C6-C8-C9 67°; C12-C13-N14-H40 -50°; C13-C15-C16-C17 -169°; C15-C16-N18-H47 -160° | 3.55
5: C1-O2-C3-C4 -131°; C5-C6-C8-C9 -55°; C12-C13-N14-H40 177°; C13-C15-C16-C17 -173°; C15-C16-N18-H47 64° | 10.51

CO[C@@]12C[C@@H]1[C@](C)(C(C)(C)C)C[C@@H](N)[C@@H]2[C@H](C)N

1: C1-O2-C3-C4 -142°; C5-C6-C8-C9 42°; C12-C13-N14-H40 59°; C13-C15-C16-C17 98°; C15-C16-N18-H47 75° | 0.00
2: C1-O2-C3-C4 -144°; C5-C6-C8-C9 42°; C12-C13-N14-H40 -51°; C13-C15-C16-C17 92°; C15-C16-N18-H47 179° | 1.57
3: C1-O2-C3-C4 -141°; C5-C6-C8-C9 -48°; C12-C13-N14-H40 -166°; C13-C15-C16-C17 -175°; C15-C16-N18-H47 -167° | 3.67
4: C1-O2-C3-C4 -141°; C5-C6-C8-C9 43°; C12-C13-N14-H40 -50°; C13-C15-C16-C17 -72°; C15-C16-N18-H47 -60°; hydrogen bond N18-H···O2 2.26 Å | 4.26
5: C1-O2-C3-C4 -139°; C5-C6-C8-C9 -169°; C12-C13-N14-H40 57°; C13-C15-C16-C17 -82°; C15-C16-N18-H47 -58° | 5.70